## Reaction enthalpies from bond strengths, computed (isolated molecules, 298.15 K, bond dissociation enthalpies in kcal/mol, from a machine-learned potential, ±0.5 kcal/mol)

C#CC=CCC(C)C + chloromethane (CCl) → methane (C) + C#CC=CCC(C)CCl
Broken: H-C in C#CC=CCC(C)C 102.2, C-Cl in chloromethane (CCl) 83.6
Formed: H-C in methane (C) 104.7, C-Cl in C#CC=CCC(C)CCl 85.7
ΔH = 185.8 - 190.4 = -4.6 kcal/mol

C1CC(C2CC2)=NN1 + hydrogen sulfide (S) → mercaptocyclopropane (SC1CC1) + C1=NNCC1
Broken: C-C in C1CC(C2CC2)=NN1 113.8, S-H in hydrogen sulfide (S) 90.9
Formed: C-S in mercaptocyclopropane (SC1CC1) 83.5, C-H in C1=NNCC1 111.9
ΔH = 204.7 - 195.4 = 9.3 kcal/mol

C#Cc1nc(CC)co1 + chlorine (ClCl) → CCc1coc(Cl)n1 + chloroacetylene (C#CCl)
Broken: C-C in C#Cc1nc(CC)co1 143.1, Cl-Cl in chlorine (ClCl) 57.8
Formed: C-Cl in CCc1coc(Cl)n1 99.4, C-Cl in chloroacetylene (C#CCl) 109.6
ΔH = 200.9 - 209.0 = -8.1 kcal/mol

CP(C)COO + hydrogen chloride (Cl) → CP(CCl)COO + hydrogen ([H][H])
Broken: C-H in CP(C)COO 98.4, Cl-H in hydrogen chloride (Cl) 103.0
Formed: C-Cl in CP(CCl)COO 79.1, H-H in hydrogen ([H][H]) 104.1
ΔH = 201.4 - 183.2 = 18.2 kcal/mol

C=CC(=O)CC=O + hydrogen ([H][H]) → acrolein (C=CC=O) + acetaldehyde (CC=O)
Broken: C-C in C=CC(=O)CC=O 75.2, H-H in hydrogen ([H][H]) 104.1
Formed: C-H in acrolein (C=CC=O) 90.6, C-H in acetaldehyde (CC=O) 95.3
ΔH = 179.3 - 185.9 = -6.6 kcal/mol